## Reaction enthalpies from bond strengths (computed, gas phase, 298.15 K, bond dissociation enthalpies in kJ/mol, from a machine-learned potential, ±2 kJ/mol)

CC(=O)Nc1ccc(C(F)(F)F)nn1 + chlorine (ClCl) → CC(=O)Nc1cc(Cl)c(C(F)(F)F)nn1 + hydrogen chloride (Cl); broken C-H in CC(=O)Nc1ccc(C(F)(F)F)nn1 474.3, Cl-Cl in chlorine (ClCl) 242.0; formed C-Cl in CC(=O)Nc1cc(Cl)c(C(F)(F)F)nn1 389.5, H-Cl in hydrogen chloride (Cl) 431.1; ΔH 716.3 - 820.6 = -104.3 kJ/mol

COCO[N+](=O)[O-] + methane (C) → methyl nitrate (CO[N+](=O)[O-]) + dimethyl ether (COC); broken O-C in COCO[N+](=O)[O-] 350.7, C-H in methane (C) 438.0; formed O-C in methyl nitrate (CO[N+](=O)[O-]) 340.5, C-H in dimethyl ether (COC) 402.0; ΔH 788.7 - 742.5 = 46.2 kJ/mol